## Effects of one substituent (calculated, gas phase, 298.15 K, ±0.5 kcal/mol)

### Bond dissociation enthalpy

substituent	molecule	product	bond dissociation enthalpy (kcal/mol)
ethyl	CCC(CO)CO	CC[CH]CO + [CH2]O	86.9
methylsulfonyl	CS(=O)(=O)C(CO)CO	CS(=O)(=O)[CH]CO + [CH2]O	88.6
tert-butyl	CC(C)(C)C(CO)CO	CC(C)(C)[CH]CO + [CH2]O	84.9
propynyl	CC#CC(CO)CO	CC#C[CH]CO + [CH2]O	76.9
2-thienyl	OCC(CO)c1cccs1	[CH2]O + OC[CH]c1cccs1	73.2
fluoro	OCC(F)CO	[CH2]O + OC[CH]F	89.6
benzyl	OCC(CO)Cc1ccccc1	[CH2]O + OC[CH]Cc1ccccc1	87.6
2-oxopropyl	CC(=O)CC(CO)CO	CC(=O)C[CH]CO + [CH2]O	88.0
4-cyanophenyl	N#Cc1ccc(C(CO)CO)cc1	N#Cc1ccc([CH]CO)cc1 + [CH2]O	75.8
4-chlorophenyl	OCC(CO)c1ccc(Cl)cc1	[CH2]O + OC[CH]c1ccc(Cl)cc1	75.9
silyl	OCC([SiH3])CO	[CH2]O + OC[CH][SiH3]	83.4
chloro	OCC(Cl)CO	[CH2]O + OC[CH]Cl	87.3
propargyl	C#CCC(CO)CO	C#CC[CH]CO + [CH2]O	88.6
nitro	O=[N+]([O-])C(CO)CO	O=[N+]([O-])[CH]CO + [CH2]O	87.0
methoxy	COC(CO)CO	CO[CH]CO + [CH2]O	84.1
carboxymethyl	O=C(O)CC(CO)CO	O=C(O)C[CH]CO + [CH2]O	87.5
cyclopropyl	OCC(CO)C1CC1	[CH2]O + OC[CH]C1CC1	85.0
mercapto	OCC(S)CO	[CH2]O + OC[CH]S	82.6
cyano	N#CC(CO)CO	N#C[CH]CO + [CH2]O	80.7
dihydroxyboryl	OCC(CO)B(O)O	[CH2]O + OC[CH]B(O)O	80.9

substituent	molecule	product	bond dissociation enthalpy (kcal/mol)
trifluoromethyl	COCCC(C(=O)O)C(F)(F)F	COCC[C](C(=O)O)C(F)(F)F + [H]	97.0
hydroxymethyl	COCCC(CO)C(=O)O	COCC[C](CO)C(=O)O + [H]	89.4
2-hydroxyethyl	COCCC(CCO)C(=O)O	COCC[C](CCO)C(=O)O + [H]	90.0
4-(trifluoromethyl)phenyl	COCCC(C(=O)O)c1ccc(C(F)(F)F)cc1	COCC[C](C(=O)O)c1ccc(C(F)(F)F)cc1 + [H]	87.2
H	COCCCC(=O)O	COCC[CH]C(=O)O + [H]	94.2
dihydroxyboryl	COCCC(B(O)O)C(=O)O	COCC[C](B(O)O)C(=O)O + [H]	88.3

### Hydration of the carbonyl group with O

substituent	molecule	product	reaction enthalpy (kcal/mol)
fluoro	O=C(CF)c1cccc(Br)c1	OC(O)(CF)c1cccc(Br)c1	-7.9
methylsulfonyl	CS(=O)(=O)CC(=O)c1cccc(Br)c1	CS(=O)(=O)CC(O)(O)c1cccc(Br)c1	-8.1
phenyl	O=C(Cc1ccccc1)c1cccc(Br)c1	OC(O)(Cc1ccccc1)c1cccc(Br)c1	-5.4
bromo	O=C(CBr)c1cccc(Br)c1	OC(O)(CBr)c1cccc(Br)c1	-6.9
trifluoromethyl	O=C(CC(F)(F)F)c1cccc(Br)c1	OC(O)(CC(F)(F)F)c1cccc(Br)c1	-5.2
cyano	N#CCC(=O)c1cccc(Br)c1	N#CCC(O)(O)c1cccc(Br)c1	-6.7
H	CC(=O)c1cccc(Br)c1	CC(O)(O)c1cccc(Br)c1	-3.5
amino	NCC(=O)c1cccc(Br)c1	NCC(O)(O)c1cccc(Br)c1	-7.8
aminomethyl	NCCC(=O)c1cccc(Br)c1	NCCC(O)(O)c1cccc(Br)c1	-6.9
ethynyl	C#CCC(=O)c1cccc(Br)c1	C#CCC(O)(O)c1cccc(Br)c1	-6.0
carbamoyl	NC(=O)CC(=O)c1cccc(Br)c1	NC(=O)CC(O)(O)c1cccc(Br)c1	-7.1
methylthio	CSCC(=O)c1cccc(Br)c1	CSCC(O)(O)c1cccc(Br)c1	-6.3
tert-butyl	CC(C)(C)CC(=O)c1cccc(Br)c1	CC(C)(C)CC(O)(O)c1cccc(Br)c1	-1.6
carboxy	O=C(O)CC(=O)c1cccc(Br)c1	O=C(O)CC(O)(O)c1cccc(Br)c1	-8.2
nitro	O=C(C[N+](=O)[O-])c1cccc(Br)c1	O=[N+]([O-])CC(O)(O)c1cccc(Br)c1	-9.1
chloro	O=C(CCl)c1cccc(Br)c1	OC(O)(CCl)c1cccc(Br)c1	-7.5
dimethylamino	CN(C)CC(=O)c1cccc(Br)c1	CN(C)CC(O)(O)c1cccc(Br)c1	-7.4
cyclopropyl	O=C(CC1CC1)c1cccc(Br)c1	OC(O)(CC1CC1)c1cccc(Br)c1	-5.3
acetoxy	CC(=O)OCC(=O)c1cccc(Br)c1	CC(=O)OCC(O)(O)c1cccc(Br)c1	-6.7
mercapto	O=C(CS)c1cccc(Br)c1	OC(O)(CS)c1cccc(Br)c1	-7.8